## Calculated bond dissociation enthalpies (gas phase, 298.15 K, machine-learned potential, ±0.6 kcal/mol)

### COC(N)C(=O)OCN(C)C

bond	radicals formed	bond dissociation enthalpy (kcal/mol)
N-H	COC([NH])C(=O)OCN(C)C + hydrogen atom ([H])	103.1
C-O	COC(N)[C]=O + CN(C)C[O]	99.3
C-H	[CH2]OC(N)C(=O)OCN(C)C + hydrogen atom ([H])	96.6
C-H	COC(N)C(=O)O[CH]N(C)C + hydrogen atom ([H])	96.3
C-H	[CH2]N(C)COC(=O)C(N)OC + hydrogen atom ([H])	94.0
C-O	COC(N)C([O])=O + [CH2]N(C)C	86.8
C-H	CO[C](N)C(=O)OCN(C)C + hydrogen atom ([H])	85.4
C-N	[CH2]OC(=O)C(N)OC + C[N]C	84.4
C-C	CO[CH]N + CN(C)CO[C]=O	84.3
C-O	methyl radical ([CH3]) + CN(C)COC(=O)C(N)[O]	83.8
C-N	C[N]COC(=O)C(N)OC + methyl radical ([CH3])	82.4
C-N	CO[CH]C(=O)OCN(C)C + amino radical ([NH2])	79.8
C-O	methoxy radical (C[O]) + CN(C)COC(=O)[CH]N	69.9

### CC(=O)Nc1cc(O)nc(C(C)C)n1

bond	radicals formed	bond dissociation enthalpy (kcal/mol)
C-H	CC(=O)Nc1[c]c(O)nc(C(C)C)n1 + hydrogen atom ([H])	117.1
C-O	CC(=O)Nc1c[c]nc(C(C)C)n1 + hydroxyl radical ([OH])	116.4
C-N	CC([NH])=O + CC(C)c1n[c]cc(O)n1	112.3
N-H	CC(=O)[N]c1cc(O)nc(C(C)C)n1 + hydrogen atom ([H])	108.9
O-H	CC(=O)Nc1cc([O])nc(C(C)C)n1 + hydrogen atom ([H])	103.8
C-H	[CH2]C(C)c1nc(O)cc(NC(C)=O)n1 + hydrogen atom ([H])	102.5
C-C	CC(=O)Nc1cc(O)n[c]n1 + isopropyl radical (C[CH]C)	101.0
C-H	[CH2]C(=O)Nc1cc(O)nc(C(C)C)n1 + hydrogen atom ([H])	97.9
C-N	acetyl radical (C[C]=O) + CC(C)c1nc([NH])cc(O)n1	91.2
C-C	methyl radical ([CH3]) + CC(C)c1nc(O)cc(N[C]=O)n1	89.0
C-H	C[C](C)c1nc(O)cc(NC(C)=O)n1 + hydrogen atom ([H])	86.5
C-C	C[CH]c1nc(O)cc(NC(C)=O)n1 + methyl radical ([CH3])	78.6

### Cc1ccc2ccc(Br)cc2n1

bond	radicals formed	bond dissociation enthalpy (kcal/mol)
C-H	Cc1ccc2ccc(Br)[c]c2n1 + hydrogen atom ([H])	116.1
C-H	Cc1ccc2c[c]c(Br)cc2n1 + hydrogen atom ([H])	114.4
C-H	Cc1[c]cc2ccc(Br)cc2n1 + hydrogen atom ([H])	112.9
C-H	Cc1ccc2[c]cc(Br)cc2n1 + hydrogen atom ([H])	112.9
C-H	Cc1c[c]c2ccc(Br)cc2n1 + hydrogen atom ([H])	112.4
C-C	methyl radical ([CH3]) + Brc1ccc2cc[c]nc2c1	99.5
C-H	[CH2]c1ccc2ccc(Br)cc2n1 + hydrogen atom ([H])	90.9
C-Br	Cc1ccc2cc[c]cc2n1 + bromine atom ([Br])	82.0

### O=C(O)CCC1CC1

bond	radicals formed	bond dissociation enthalpy (kcal/mol)
C-O	O=[C]CCC1CC1 + hydroxyl radical ([OH])	109.5
O-H	[O]C(=O)CCC1CC1 + hydrogen atom ([H])	109.4
C-H	O=C(O)CCC1[CH]C1 + hydrogen atom ([H])	108.9
C-H	O=C(O)CC[C]1CC1 + hydrogen atom ([H])	106.3
C-C	[CH2]CC(=O)O + [CH]1CC1	98.8
C-H	O=C(O)C[CH]C1CC1 + hydrogen atom ([H])	98.2
C-H	O=C(O)[CH]CC1CC1 + hydrogen atom ([H])	94.2
C-C	O=[C]O + [CH2]CC1CC1	93.4
C-C	[CH2]C(=O)O + [CH2]C1CC1	83.6

### CC(=O)Oc1ccccc1C(F)(F)F

bond	radicals formed	bond dissociation enthalpy (kcal/mol)
C-F	CC(=O)Oc1ccccc1[C](F)F + fluorine atom ([F])	119.8
C-H	CC(=O)Oc1[c]cccc1C(F)(F)F + hydrogen atom ([H])	115.2
C-H	CC(=O)Oc1ccc[c]c1C(F)(F)F + hydrogen atom ([H])	114.3
C-H	CC(=O)Oc1cc[c]cc1C(F)(F)F + hydrogen atom ([H])	113.9
C-H	CC(=O)Oc1c[c]ccc1C(F)(F)F + hydrogen atom ([H])	113.3
C-C	CC(=O)Oc1[c]cccc1 + F[C](F)F	110.5
C-O	CC([O])=O + FC(F)(F)c1[c]cccc1	100.0
C-H	[CH2]C(=O)Oc1ccccc1C(F)(F)F + hydrogen atom ([H])	98.8
C-C	methyl radical ([CH3]) + O=[C]Oc1ccccc1C(F)(F)F	95.1
C-O	acetyl radical (C[C]=O) + [O]c1ccccc1C(F)(F)F	78.0

### CC(C)(C#N)CC(N)=O

bond	radicals formed	bond dissociation enthalpy (kcal/mol)
C-C	C[C](C)CC(N)=O + [C]#N	118.1
N-H	CC(C)(C#N)CC([NH])=O + hydrogen atom ([H])	114.1
C-H	[CH2]C(C)(C#N)CC(N)=O + hydrogen atom ([H])	103.6
C-N	CC(C)(C#N)C[C]=O + amino radical ([NH2])	100.3
C-H	CC(C)(C#N)[CH]C(N)=O + hydrogen atom ([H])	97.2
C-C	[CH2]C(C)(C)C#N + N[C]=O	88.9
C-C	methyl radical ([CH3]) + C[C](C#N)CC(N)=O	80.5
C-C	C[C](C)C#N + [CH2]C(N)=O	76.2

### CC(=O)Oc1cccc(N)c1N(C)C

bond	radicals formed	bond dissociation enthalpy (kcal/mol)
C-H	CC(=O)Oc1[c]ccc(N)c1N(C)C + hydrogen atom ([H])	114.8
C-H	CC(=O)Oc1cc[c]c(N)c1N(C)C + hydrogen atom ([H])	113.5
C-H	CC(=O)Oc1c[c]cc(N)c1N(C)C + hydrogen atom ([H])	113.0
C-N	CC(=O)Oc1ccc[c]c1N(C)C + amino radical ([NH2])	103.5
C-H	[CH2]C(=O)Oc1cccc(N)c1N(C)C + hydrogen atom ([H])	98.7
C-O	CC([O])=O + CN(C)c1[c]cccc1N	97.6
C-N	CC(=O)Oc1[c]c(N)ccc1 + C[N]C	94.5
C-C	methyl radical ([CH3]) + CN(C)c1c(N)cccc1O[C]=O	92.9
C-H	[CH2]N(C)c1c(N)cccc1OC(C)=O + hydrogen atom ([H])	91.4
N-H	CC(=O)Oc1cccc([NH])c1N(C)C + hydrogen atom ([H])	90.9
C-O	acetyl radical (C[C]=O) + CN(C)c1c(N)cccc1[O]	72.5
C-N	C[N]c1c(N)cccc1OC(C)=O + methyl radical ([CH3])	66.2

### FC(F)(F)c1ccc2nocc2c1

bond	radicals formed	bond dissociation enthalpy (kcal/mol)
C-H	FC(F)(F)c1ccc2no[c]c2c1 + hydrogen atom ([H])	119.2
C-F	fluorine atom ([F]) + F[C](F)c1ccc2nocc2c1	116.6
C-H	FC(F)(F)c1c[c]c2nocc2c1 + hydrogen atom ([H])	115.6
C-H	FC(F)(F)c1[c]c2conc2cc1 + hydrogen atom ([H])	115.0
C-H	FC(F)(F)c1[c]cc2nocc2c1 + hydrogen atom ([H])	114.3
C-C	F[C](F)F + [c]1ccc2nocc2c1	111.0